**Reaction enthalpies from bond strengths (calculated, gas phase, 298.15 K, bond dissociation enthalpies in kJ/mol, from a machine-learned potential, ±2 kJ/mol)**

Clc1ccc[nH]1 + ClCl -> Cl + Clc1cccn1Cl
Broken: H-N in Clc1ccc[nH]1 375.7, Cl-Cl in ClCl 242.0
Formed: H-Cl in Cl 431.1, N-Cl in Clc1cccn1Cl 172.8
ΔH = 617.7 - 603.9 = 13.8 kJ/mol

C=CN(C)C + [H][H] -> C + C=CNC
Broken: C-N in C=CN(C)C 288.6, H-H in [H][H] 435.4
Formed: C-H in C 438.0, N-H in C=CNC 359.0
ΔH = 724.0 - 797.0 = -73.0 kJ/mol

C=CCCC(Cl)C=C + ClCl -> C=CC(Cl)CCl + C=CCCl
Broken: C-C in C=CCCC(Cl)C=C 315.7, Cl-Cl in ClCl 242.0
Formed: C-Cl in C=CC(Cl)CCl 349.6, C-Cl in C=CCCl 290.4
ΔH = 557.7 - 640.0 = -82.3 kJ/mol

O=C=NCC1CC1 + CCl -> CCN=C=O + ClC1CC1
Broken: C-C in O=C=NCC1CC1 391.2, C-Cl in CCl 349.7
Formed: C-C in CCN=C=O 352.1, C-Cl in ClC1CC1 383.8
ΔH = 740.9 - 735.9 = 5.0 kJ/mol

C#Cc1nc(N)cs1 + Br -> C#Cc1nc(Br)cs1 + N
Broken: C-N in C#Cc1nc(N)cs1 449.6, Br-H in Br 364.7
Formed: C-Br in C#Cc1nc(Br)cs1 341.7, N-H in N 448.6
ΔH = 814.3 - 790.3 = 24.0 kJ/mol